# Computed reaction enthalpies from bond strengths (gas phase, 298.15 K, bond dissociation enthalpies in kJ/mol, machine-learned potential, ±2 kJ/mol)

COC(=O)c1ccncc1S(C)(=O)=O + C (methane) → COC(C)=O (methyl acetate) + CS(=O)(=O)c1cccnc1 (3-methylsulfonylpyridine); broken C-C in COC(=O)c1ccncc1S(C)(=O)=O 435.7, C-H in C (methane) 438.0; formed C-C in COC(C)=O (methyl acetate) 395.3, C-H in CS(=O)(=O)c1cccnc1 (3-methylsulfonylpyridine) 476.3; ΔH 873.7 - 871.6 = 2.1 kJ/mol

COC(=O)c1cnccc1C#N + [H][H] (hydrogen) → N#Cc1ccncc1C=O + CO (methanol); broken C-O in COC(=O)c1cnccc1C#N 421.3, H-H in [H][H] (hydrogen) 435.4; formed C-H in N#Cc1ccncc1C=O 383.6, O-H in CO (methanol) 438.1; ΔH 856.7 - 821.7 = 35.0 kJ/mol

COC(=O)c1cnccc1C(N)=O + C (methane) → CC (ethane) + NC(=O)c1ccncc1C(=O)O; broken C-O in COC(=O)c1cnccc1C(N)=O 375.4, C-H in C (methane) 438.0; formed C-C in CC (ethane) 376.5, O-H in NC(=O)c1ccncc1C(=O)O 464.0; ΔH 813.4 - 840.5 = -27.1 kJ/mol

COC(=O)c1cnccc1CO + Cl (hydrogen chloride) → COC(=O)c1c(CO)ccnc1Cl + [H][H] (hydrogen); broken C-H in COC(=O)c1cnccc1CO 451.3, Cl-H in Cl (hydrogen chloride) 431.1; formed C-Cl in COC(=O)c1c(CO)ccnc1Cl 373.6, H-H in [H][H] (hydrogen) 435.4; ΔH 882.4 - 809.0 = 73.4 kJ/mol